Isomers, computed (gas phase, 298.15 K)

**C7H7F3O2 (±0.5 kcal/mol)**

isomer	ΔH relative to the lowest isomer listed (kcal/mol)
C=C/C(O)=C/C(=O)CC(F)(F)F	0.0
O=CCC(=O)/C=C/CC(F)(F)F	7.5
O=CC/C=C/C(=O)CC(F)(F)F	9.1
C=CCC(=O)/C=C(\O)C(F)(F)F	10.3
CC#CC[C@H](C(=O)O)C(F)(F)F	11.0
CC(=O)OCC#CCC(F)(F)F	20.4
COC(=O)CC#CCC(F)(F)F	21.8
C=C[C@H](O/C=C/C=O)C(F)(F)F	29.6
CC#CCC(=O)COC(F)(F)F	31.5
C=CO[C@H](C=O)/C=C/C(F)(F)F	33.2
C#CCCC(=O)COC(F)(F)F	34.0
C#CC[C@H](O)/C=C/OC(F)(F)F	46.0

**C10H10ClF3N4O3 (±0.3 kcal/mol)**

isomer	ΔH relative to the lowest isomer listed (kcal/mol)
CN(C=O)[C@](Cl)(/C=N/O)c1ccc(NO)c(C(F)(F)F)n1	0.0
CN(C=O)[C@](Cl)(/C=N\O)c1ccc(NO)c(C(F)(F)F)n1	2.5

**C8H14OS (±0.2 kcal/mol)**

isomer	ΔH relative to the lowest isomer listed (kcal/mol)
CS[C@H]1CCCC[C@@H]1C=O	0.0
CS[C@H]1CCCC[C@H]1C=O	0.7

**C6H7F3O3 (±0.2 kcal/mol)**

isomer	ΔH relative to the lowest isomer listed (kcal/mol)
CO[C@H](C=O)/C=C/OC(F)(F)F	0.0
CO[C@H](C=O)/C=C\OC(F)(F)F	0.2

**C8H12O3S (±0.2 kcal/mol)**

isomer	ΔH relative to the lowest isomer listed (kcal/mol)
C=C[C@H](S)OC/C=C\OC(C)=O	0.0
C=C[C@H](S)OC/C=C/OC(C)=O	2.3

**C11H13NO2 (±0.2 kcal/mol)**

isomer	ΔH relative to the lowest isomer listed (kcal/mol)
NC[C@H]1COC(=O)[C@@H]1c1ccccc1	0.0
NC[C@H]1COC(=O)[C@H]1c1ccccc1	0.9

**C16H16 (±0.7 kcal/mol)**

isomer	ΔH relative to the lowest isomer listed (kcal/mol)
C=Cc1ccc(CC)cc1-c1ccccc1	0.0
C=CCCc1cccc(-c2ccccc2)c1	2.9
c1ccc(C(c2ccccc2)C2CC2)cc1	12.4
CC#C[C@@H]1C=C[C@H](Cc2ccccc2)C=C1	49.8
CC#C/C=C/C=C/C=C/Cc1ccccc1	58.0

**C16H23F2N5O (±0.3 kcal/mol)**

isomer	ΔH relative to the lowest isomer listed (kcal/mol)
NC[N@]1[C@H]2[C@H](C(F)F)[C@@H]3CCN[C@H]3[C@]21Oc1ccc(CNN)cc1	0.0
NC[N@]1[C@@H]2[C@H](C(F)F)[C@H]3CCN[C@@H]3[C@@]21Oc1ccc(CNN)cc1	4.1